## Geometry (calculated, gas phase, Å, at the energy minimum)

21
C6H9F3O2S
H -0.5320 0.7690 -2.6985
C -0.6995 1.4004 1.7034
H -0.0836 -1.6445 -2.4143
O -0.8480 0.6337 0.5246
C -0.6630 1.2566 -0.6479
C 2.2291 -1.6451 -1.1653
H 2.1999 -2.3789 -1.9765
C -0.8105 0.2725 -1.7740
F 0.0064 -0.5415 2.8378
H 3.2357 -1.2483 -1.0782
O 1.3729 -0.5580 -1.4330
H 0.2947 1.8403 1.7577
H -1.4462 2.1907 1.7573
F -0.7505 1.1082 4.0050
H -0.2876 -1.5006 -0.6571
H 1.9531 -2.1416 -0.2306
C -0.8910 0.4444 2.8543
S -0.3482 2.8408 -0.8167
H -1.8618 -0.0178 -1.8365
C 0.0328 -0.9693 -1.5590
F -2.1027 -0.1111 2.8473

Structure: COCCC(=S)OCC(F)(F)F